Conformers (computed, isolated molecules, atoms numbered as in the SMILES, hydrogens last, from a machine-learned potential, ±0.4 kJ/mol)

CC(=O)Nc1noc2cc(CCn3cnc(C)n3)ccc12:

conformer	shape	ΔE (kJ/mol)
1	C1-C2-N4-C5 177°; C2-N4-C5-N6 -177°; C9-C10-C11-C12 -91°; C10-C11-C12-N13 59°; C11-C12-N13-C14 -106°	0.00
2	C1-C2-N4-C5 -1°; C2-N4-C5-N6 3°; C9-C10-C11-C12 -90°; C10-C11-C12-N13 59°; C11-C12-N13-C14 -108°	6.25
3	C1-C2-N4-C5 -174°; C2-N4-C5-N6 159°; C9-C10-C11-C12 -93°; C10-C11-C12-N13 -177°; C11-C12-N13-C14 -110°	6.25
4	C1-C2-N4-C5 177°; C2-N4-C5-N6 -164°; C9-C10-C11-C12 -97°; C10-C11-C12-N13 179°; C11-C12-N13-C14 115°	6.67
5	C1-C2-N4-C5 -1°; C2-N4-C5-N6 1°; C9-C10-C11-C12 -96°; C10-C11-C12-N13 -178°; C11-C12-N13-C14 -115°	12.66

CC(=O)Nc1noc2ncccc12:

conformer	shape	ΔE (kJ/mol)
1	C1-C2-N4-C5 178°; C2-N4-C5-N6 -176°	0.00
2	C1-C2-N4-C5 0°; C2-N4-C5-N6 0°	11.43
3	C1-C2-N4-C5 9°; C2-N4-C5-N6 124°	19.44
4	C1-C2-N4-C5 178°; C2-N4-C5-N6 1°	29.42

CC(=O)Nc1nsc(C(N)=O)n1:

conformer	shape	ΔE (kJ/mol)
1	C1-C2-N4-C5 -1°; C2-N4-C5-N6 0°; S7-C8-C9-N10 -179°; C8-C9-N10-H17 -179°	0.00
2	C1-C2-N4-C5 0°; C2-N4-C5-N6 -180°; S7-C8-C9-N10 -179°; C8-C9-N10-H17 -179°	4.88
3	C1-C2-N4-C5 -179°; C2-N4-C5-N6 -169°; S7-C8-C9-N10 179°; C8-C9-N10-H17 -1°	9.99
4	C1-C2-N4-C5 177°; C2-N4-C5-N6 -6°; S7-C8-C9-N10 179°; C8-C9-N10-H17 -180°	14.72
5	C1-C2-N4-C5 0°; C2-N4-C5-N6 -2°; S7-C8-C9-N10 33°; C8-C9-N10-H17 22°	27.57

CC(=O)Nc1nsc(CCCc2cnn[nH]2)n1:

conformer	shape	ΔE (kJ/mol)
1	C1-C2-N4-C5 178°; C2-N4-C5-N6 171°; S7-C8-C9-C10 -105°; C8-C9-C10-C11 -61°; C9-C10-C11-C12 -55°; hydrogen bond N16-H···O3 1.97 Å	0.00
2	C1-C2-N4-C5 -176°; C2-N4-C5-N6 155°; S7-C8-C9-C10 -89°; C8-C9-C10-C11 -57°; C9-C10-C11-C12 85°; hydrogen bond N16-H···O3 1.89 Å	8.52
3	C1-C2-N4-C5 -171°; C2-N4-C5-N6 150°; S7-C8-C9-C10 -147°; C8-C9-C10-C11 79°; C9-C10-C11-C12 -57°; hydrogen bond N16-H···O3 1.97 Å	8.57
4	C1-C2-N4-C5 -7°; C2-N4-C5-N6 -167°; S7-C8-C9-C10 -85°; C8-C9-C10-C11 -58°; C9-C10-C11-C12 -58°; hydrogen bond N16-H···N17 2.04 Å	10.13
5	C1-C2-N4-C5 0°; C2-N4-C5-N6 -1°; S7-C8-C9-C10 -128°; C8-C9-C10-C11 61°; C9-C10-C11-C12 59°	18.69